Computed reaction enthalpies from bond strengths (gas phase, 298.15 K, bond dissociation enthalpies in kcal/mol, from a machine-learned potential, ±0.6 kcal/mol)

C#Cc1ccc2c(C#N)c[nH]c2c1 + [H][H] -> N#Cc1c[nH]c2ccccc12 + C#C; broken C-C in C#Cc1ccc2c(C#N)c[nH]c2c1 140.1, H-H in [H][H] 104.1; formed C-H in N#Cc1c[nH]c2ccccc12 113.2, C-H in C#C 133.2; ΔH 244.2 - 246.4 = -2.2 kcal/mol